Reaction enthalpies from bond strengths (computed, isolated molecules, 298.15 K, bond dissociation enthalpies in kcal/mol, machine-learned potential, ±0.5 kcal/mol):

CCC(C)(C)OC(F)(F)F + methane (C) -> COC(F)(F)F + CCC(C)C; broken O-C in CCC(C)(C)OC(F)(F)F 98.7, C-H in methane (C) 104.7; formed O-C in COC(F)(F)F 97.3, C-H in CCC(C)C 96.9; ΔH 203.4 - 194.2 = 9.2 kcal/mol

C=NOC(=O)CC1CCC1 + chloromethane (CCl) -> methylcyclobutane (CC1CCC1) + C=NOC(=O)CCl; broken C-C in C=NOC(=O)CC1CCC1 87.4, C-Cl in chloromethane (CCl) 83.6; formed C-C in methylcyclobutane (CC1CCC1) 90.5, C-Cl in C=NOC(=O)CCl 76.2; ΔH 171.0 - 166.7 = 4.3 kcal/mol